Bonds broken and formed (calculated, gas phase, 298.15 K, bond dissociation enthalpies in kJ/mol, ±2 kJ/mol)

O=CCCc1ccncc1 + hydrogen sulfide, S → Sc1ccncc1 + propanal, CCC=O; broken C-C in O=CCCc1ccncc1 428.3, S-H in hydrogen sulfide, S 380.5; formed C-S in Sc1ccncc1 366.7, C-H in propanal, CCC=O 425.4; ΔH 808.8 - 792.1 = 16.7 kJ/mol

CCC1CN(F)CCO1 + hydrogen peroxide, OO → water, O + OCCC1CN(F)CCO1; broken H-C in CCC1CN(F)CCO1 425.6, O-O in hydrogen peroxide, OO 209.5; formed H-O in water, O 496.4, C-O in OCCC1CN(F)CCO1 396.7; ΔH 635.1 - 893.1 = -258.0 kJ/mol

O=C(O)c1ccc(-c2ccccc2)[nH]1 + hydrogen fluoride, F → Fc1ccc(-c2ccccc2)[nH]1 + formic acid, O=CO; broken C-C in O=C(O)c1ccc(-c2ccccc2)[nH]1 493.6, F-H in hydrogen fluoride, F 570.3; formed C-F in Fc1ccc(-c2ccccc2)[nH]1 539.7, C-H in formic acid, O=CO 411.6; ΔH 1063.9 - 951.3 = 112.6 kJ/mol

NC(=O)n1cccn1 + hydrogen peroxide, OO → hydroxylamine, NO + O=C(O)n1cccn1; broken N-C in NC(=O)n1cccn1 448.8, O-O in hydrogen peroxide, OO 209.5; formed N-O in hydroxylamine, NO 265.9, C-O in O=C(O)n1cccn1 476.9; ΔH 658.3 - 742.8 = -84.5 kJ/mol